# Bonds broken and formed (computed, isolated molecules, 298.15 K, bond dissociation enthalpies in kcal/mol, ±0.5 kcal/mol)

CC(C)(C)C(O)CCO + hydrogen, [H][H] -> water, O + CC(C)(C)CCCO: ΔH -16.4 kcal/mol
  broken: O-C in CC(C)(C)C(O)CCO 96.8, H-H in hydrogen, [H][H] 104.1
  formed: O-H in water, O 118.6, C-H in CC(C)(C)CCCO 98.7

CC(C)(C)CC(O)C#N + hydrogen sulfide, S -> N#CC(O)CS + isobutane, CC(C)C: ΔH 3.3 kcal/mol
  broken: C-C in CC(C)(C)CC(O)C#N 87.0, S-H in hydrogen sulfide, S 90.9
  formed: C-S in N#CC(O)CS 77.8, C-H in isobutane, CC(C)C 96.8

CC(C)(C)CC(O)O + hydrogen bromide, Br -> CC(C)(C)CBr + OCO: ΔH 6.5 kcal/mol
  broken: C-C in CC(C)(C)CC(O)O 89.9, Br-H in hydrogen bromide, Br 87.2
  formed: C-Br in CC(C)(C)CBr 72.3, C-H in OCO 98.3

CC(C)CC(O)CO + bromine, BrBr -> CC(CBr)CC(O)CO + hydrogen bromide, Br: ΔH -12.4 kcal/mol
  broken: C-H in CC(C)CC(O)CO 101.7, Br-Br in bromine, BrBr 46.0
  formed: C-Br in CC(CBr)CC(O)CO 72.9, H-Br in hydrogen bromide, Br 87.2